Dissociation curves of CO and CC, C···C, computed (gas phase, molecules kept rigid in the shapes that they have in contact, zero with the same shapes far apart, machine-learned potential, ±0.4 kJ/mol)

distance (Å): interaction energy (kJ/mol)
- 3.16: -2
- 3.36: -6
- 3.56: -7
- 3.76: -6
- 3.96: -5
- 4.26: -4
- 4.56: -3
- 5.06: -1
- 5.56: -1
- 6.56: 0
- 7.56: 0
- 9.56: 0